# Acidities (calculated, isolated molecules, 298.15 K, machine-learned potential, ±1.9 kJ/mol)

## C=C(C1CC1)S(C)(=O)=O

ion formed: atom, deprotonation enthalpy (kJ/mol)
C=C(C1CC1)S([CH2-])(=O)=O: C, 1528

## C#CCC=CC=O

[C-]#CCC=CC=O: C, 1555

## CC(C)OO

CC(C)O[O-]: O, 1551

## N#CN1CCC(CO)C1

N#CN1CCC(C[O-])C1: O, 1510

## O=CCOC(F)(F)F

O=C[CH-]OC(F)(F)F: C, 1468

## CC(=O)CSCC1CC1

CC(=O)[CH-]SCC1CC1: C, 1489
[CH2-]C(=O)CSCC1CC1: C, 1511

## CC=NCC(=O)O

CC=NCC(=O)[O-]: O, 1434
CC=N[CH-]C(=O)O: C, 1473

## CC(C)(O)CC(N)=O

CC(C)(O)CC([NH-])=O: N, 1464
CC(C)([O-])CC(N)=O: O, 1486
CC(C)(O)[CH-]C(N)=O: C, 1532

## C#CCC(=C)O

C#CCC(=C)[O-]: O, 1472
[C-]#CCC(=C)O: C, 1536